Conformers, computed (isolated molecules, atoms numbered as in the SMILES, hydrogens last, ±0.1 kcal/mol)

CC(=O)O[C@H](N)CCCl:

conformer,shape,relative energy (kcal/mol)
1,C1-C2-O4-C5 179°; C2-O4-C5-N6 -71°; O4-C5-N6-H14 68°; O4-C5-C7-C8 -173°; C5-C7-C8-Cl9 67°,0.00
2,C1-C2-O4-C5 179°; C2-O4-C5-N6 -156°; O4-C5-N6-H14 66°; O4-C5-C7-C8 -178°; C5-C7-C8-Cl9 66°,1.90
3,C1-C2-O4-C5 -179°; C2-O4-C5-N6 58°; O4-C5-N6-H14 60°; O4-C5-C7-C8 -167°; C5-C7-C8-Cl9 175°; hydrogen bond N6-H···O3 2.26 Å,2.59
4,C1-C2-O4-C5 -180°; C2-O4-C5-N6 -142°; O4-C5-N6-H14 62°; O4-C5-C7-C8 -60°; C5-C7-C8-Cl9 84°,2.62
5,C1-C2-O4-C5 -180°; C2-O4-C5-N6 60°; O4-C5-N6-H14 -64°; O4-C5-C7-C8 -47°; C5-C7-C8-Cl9 -174°,2.86

O=C=C(C[C@H]1CO1)c1ccc(C(F)(F)F)cc1:

conformer,shape,relative energy (kcal/mol)
1,C2-C3-C4-C5 -91°; C3-C4-C5-C6 -14°; C2-C3-C8-C9 170°; C10-C11-C12-F13 -89°,0.00
2,C2-C3-C4-C5 -104°; C3-C4-C5-C6 -160°; C2-C3-C8-C9 174°; C10-C11-C12-F13 -141°,0.44
3,C2-C3-C4-C5 101°; C3-C4-C5-C6 -145°; C2-C3-C8-C9 178°; C10-C11-C12-F13 -156°,0.82
4,C2-C3-C4-C5 -106°; C3-C4-C5-C6 98°; C2-C3-C8-C9 -172°; C10-C11-C12-F13 163°,0.88
5,C2-C3-C4-C5 95°; C3-C4-C5-C6 -30°; C2-C3-C8-C9 12°; C10-C11-C12-F13 143°,0.95

C[Si](C)(C)[C@H]1O[C@H]2C[C@H]2CN1CO:

conformer,shape,relative energy (kcal/mol)
1,C1-Si2-C5-O6 -47°; C10-N11-C12-O13 69°; N11-C12-O13-H32 49°; hydrogen bond O13-H···O6 2.20 Å,0.00
2,C1-Si2-C5-O6 63°; C10-N11-C12-O13 -139°; N11-C12-O13-H32 48°,1.50
3,C1-Si2-C5-O6 56°; C10-N11-C12-O13 155°; N11-C12-O13-H32 -47°,3.20
4,C1-Si2-C5-O6 179°; C10-N11-C12-O13 165°; N11-C12-O13-H32 -50°,3.63
5,C1-Si2-C5-O6 -75°; C10-N11-C12-O13 70°; N11-C12-O13-H32 50°,4.26

C[Si](C)(C)[C@H]1O[C@@H]2C[C@H]2CN1CO:

conformer,shape,relative energy (kcal/mol)
1,C1-Si2-C5-O6 59°; C10-N11-C12-O13 70°; N11-C12-O13-H32 69°,0.00
2,C1-Si2-C5-O6 70°; C10-N11-C12-O13 -71°; N11-C12-O13-H32 -49°,1.51
3,C1-Si2-C5-O6 172°; C10-N11-C12-O13 -122°; N11-C12-O13-H32 -175°,4.80

C[Si](C)(C)[C@H]1O[C@@H]2C[C@@H]2CN1CO:

conformer,shape,relative energy (kcal/mol)
1,C1-Si2-C5-O6 -45°; C10-N11-C12-O13 63°; N11-C12-O13-H32 52°; hydrogen bond O13-H···O6 2.19 Å,0.00
2,C1-Si2-C5-O6 -37°; C10-N11-C12-O13 -72°; N11-C12-O13-H32 -49°,1.50
3,C1-Si2-C5-O6 70°; C10-N11-C12-O13 62°; N11-C12-O13-H32 -170°,4.51
4,C1-Si2-C5-O6 -79°; C10-N11-C12-O13 69°; N11-C12-O13-H32 52°,5.43

CC(=O)NC/C=C/C(=O)CC(F)(F)F:

conformer,shape,relative energy (kcal/mol)
1,C1-C2-N4-C5 -179°; C2-N4-C5-C6 -91°; N4-C5-C6-C7 7°; C6-C7-C8-O9 4°; C7-C8-C10-C11 -74°,0.00
2,C1-C2-N4-C5 176°; C2-N4-C5-C6 -78°; N4-C5-C6-C7 -125°; C6-C7-C8-O9 176°; C7-C8-C10-C11 -85°,0.08
3,C1-C2-N4-C5 177°; C2-N4-C5-C6 -75°; N4-C5-C6-C7 -121°; C6-C7-C8-O9 -178°; C7-C8-C10-C11 -177°,0.58
4,C1-C2-N4-C5 -176°; C2-N4-C5-C6 79°; N4-C5-C6-C7 -109°; C6-C7-C8-O9 0°; C7-C8-C10-C11 -77°,1.10